Proton affinities, computed (gas phase, 298.15 K, machine-learned potential, ±1.8 kJ/mol)

NCOCOCO

ion formed: atom | proton affinity (kJ/mol)
[NH3+]COCOCO: N | 930.9

NCOCOC[SiH3]

[NH3+]COCOC[SiH3]: N | 917.6

BrCOCBr

BrC[OH+]CBr: O | 715.3

BrCOCC1CC1

BrC[OH+]CC1CC1: O | 789.6

C#CCCOCC

C#CCC[OH+]CC: O | 836.3

C#CCCOCC(=O)O

C#CCCOCC(O)=[OH+]: O | 843.7
C#CCC[OH+]CC(=O)O: O | 826.4
C#CCCOCC(=O)[OH2+]: O | 762.3